**Tautomers (computed, isolated molecules, 298.15 K, ±0.5 kcal/mol)**

| tautomer A | tautomer B | ΔH (A to B) (kcal/mol) | ΔG (A to B) (kcal/mol) |
| --- | --- | --- | --- |
| OC1=CC1C1CO1 | O=C1CC1C1CO1 | -20.8 | -20.4 |
| OC1=C(C2CO2)C1 | O=C1CC1C1CO1 | -21.4 | -20.6 |
| CSC1=CNC(=Cc2ccccc2)C=C1 | CSc1ccc(Cc2ccccc2)nc1 | -16.7 | -16.3 |
| NCC(C=C(N)O)CO | NCC(CO)CC(N)=O | -25.6 | -24.8 |
| N=C(O)CC(CN)CO | NCC(CO)CC(N)=O | -11.3 | -11.9 |
| OC(=CC=CC(F)(F)F)CBr | O=C(C=CCC(F)(F)F)CBr | -6.3 | -6.7 |
| OC(C=CCC(F)(F)F)=CBr | O=C(C=CCC(F)(F)F)CBr | -4.9 | -5.4 |
| O=C(CBr)CC=CC(F)(F)F | O=C(C=CCC(F)(F)F)CBr | -3.9 | -3.9 |
| OC(=CBr)CC=CC(F)(F)F | O=C(C=CCC(F)(F)F)CBr | -10.4 | -10.8 |
| N=C(O)N1CCN(C(F)(F)F)CC1 | NC(=O)N1CCN(C(F)(F)F)CC1 | -14.9 | -14.8 |
| N#Cc1cccc2c1NC(=O)C2 | N#Cc1cccc2cc(O)[nH]c12 | 11.4 | 11.3 |
| N#Cc1cccc2c1N=C(O)C2 | N#Cc1cccc2cc(O)[nH]c12 | -0.5 | -0.9 |
| C=C(O)NCCC(Br)C(=N)O | CC(=O)NCCC(Br)C(N)=O | -39.4 | -39.9 |
| CC(O)=NCCC(Br)C(=N)O | CC(=O)NCCC(Br)C(N)=O | -25.6 | -27.0 |
| CC(=O)NCCC(Br)C(=N)O | CC(=O)NCCC(Br)C(N)=O | -14.7 | -14.2 |
| CC(=O)NCCC(Br)=C(N)O | CC(=O)NCCC(Br)C(N)=O | -20.1 | -19.9 |
| CC(=O)C=C(O)OC(C)=O | CC(=O)CC(=O)OC(C)=O | -4.5 | -4.8 |
| C=C(O)C=C(O)OC(C)=O | CC(=O)CC(=O)OC(C)=O | -23.9 | -24.3 |
| C=C(O)OC(=O)CC(C)=O | CC(=O)CC(=O)OC(C)=O | -19.9 | -20.4 |
| N=CCC=CC1CO1 | NC=CC=CC1CO1 | -4.8 | -4.5 |
| NC(O)=C1CCCc2nnoc2OC1 | NC(=O)C1CCCc2nnoc2OC1 | -18.4 | -18.9 |
| N=C(O)C1CCCc2nnoc2OC1 | NC(=O)C1CCCc2nnoc2OC1 | -14.1 | -14.5 |
| CC(C)OC(O)C=O | CC(C)OC(=O)CO | -19.4 | -19.4 |
| CC(C)OC(O)=CO | CC(C)OC(=O)CO | -28.0 | -28.0 |
| COCc1ncn[nH]1 | COCc1nc[nH]n1 | 2.6 | 2.8 |
| COCc1nnc[nH]1 | COCc1nc[nH]n1 | -3.4 | -3.3 |